A relaxed molecule: calculated positions (Å); atoms in the order of the SMILES, hydrogens last

26
C12H12ClN
N 4.626 -2.885 0.392
C 3.549 -2.021 0.197
C 3.671 -0.895 -0.615
C 2.578 -0.074 -0.844
C 1.326 -0.340 -0.278
C 0.219 0.573 -0.536
C -1.037 0.483 -0.054
C -2.061 1.451 -0.355
C -3.323 1.385 0.119
C -4.334 2.370 -0.187
C -5.579 2.298 0.295
Cl -6.783 3.474 -0.070
C 1.214 -1.480 0.528
C 2.300 -2.305 0.762
H 5.529 -2.457 0.280
H 4.578 -3.427 1.239
H 4.627 -0.663 -1.067
H 2.694 0.799 -1.473
H 0.451 1.414 -1.182
H -1.318 -0.338 0.597
H -1.786 2.280 -1.000
H -3.605 0.559 0.764
H -4.062 3.197 -0.832
H -5.923 1.506 0.944
H 0.267 -1.728 0.985
H 2.185 -3.182 1.386

Bonds of each atom but hydrogen, with their lengths:
N1: C2 1.394, H15 1.006, H16 1.007
C2: N1 1.394, C3 1.394, C14 1.400
C3: C2 1.394, C4 1.386, H17 1.083
C4: C3 1.386, C5 1.400, H18 1.082
C5: C4 1.400, C6 1.458, C13 1.401
C6: C5 1.458, C7 1.348, H19 1.086
C7: C6 1.348, C8 1.441, H20 1.085
C8: C7 1.441, C9 1.350, H21 1.086
C9: C8 1.350, C10 1.444, H22 1.085
C10: C9 1.444, C11 1.337, H23 1.083
C11: C10 1.337, Cl12 1.722, H24 1.080
Cl12: C11 1.722
C13: C5 1.401, C14 1.384, H25 1.080
C14: C2 1.400, C13 1.384, H26 1.082

Double bonds: C6=C7, C8=C9, C10=C11
Aromatic bonds: C2:C3, C2:C14, C3:C4, C4:C5, C5:C13, C13:C14

SMILES: Nc1ccc(/C=C/C=C/C=C/Cl)cc1